Reaction enthalpies from bond strengths, computed (isolated molecules, 298.15 K, bond dissociation enthalpies in kJ/mol, from a machine-learned potential, ±2 kJ/mol):

CS(=O)(=O)CC(O)=CC(=O)O + [H][H] → C=C(O)CS(C)(=O)=O + O=CO; broken C-C in CS(=O)(=O)CC(O)=CC(=O)O 480.7, H-H in [H][H] 435.4; formed C-H in C=C(O)CS(C)(=O)=O 482.4, C-H in O=CO 411.6; ΔH 916.1 - 894.0 = 22.1 kJ/mol

CCOCc1ccc(C(F)(F)F)cc1 + OO → OCOCc1ccc(C(F)(F)F)cc1 + CO; broken C-C in CCOCc1ccc(C(F)(F)F)cc1 368.2, O-O in OO 209.5; formed C-O in OCOCc1ccc(C(F)(F)F)cc1 411.4, C-O in CO 384.1; ΔH 577.7 - 795.5 = -217.8 kJ/mol

CC(=O)Oc1cc(Cl)ccn1 + BrBr → Clc1ccnc(Br)c1 + CC(=O)OBr; broken C-O in CC(=O)Oc1cc(Cl)ccn1 410.4, Br-Br in BrBr 192.5; formed C-Br in Clc1ccnc(Br)c1 322.8, O-Br in CC(=O)OBr 177.8; ΔH 602.9 - 500.6 = 102.3 kJ/mol